Distorted molecules, computed positions (nm), relaxed positions (nm), forces (kJ/mol/nm, ±9) and work on the way back, half of force times distance (kJ/mol). Atoms in the order of the SMILES, hydrogens last

O=C(O)/C=C/C=C\C=C\Oc1ccccc1:

Positions:
O1 0.0211 0.5613 -0.0336
C2 0.0909 0.5641 0.0539
O3 0.1312 0.6866 0.1180
C4 0.1479 0.4533 0.1360
C5 0.1117 0.3258 0.1016
C6 0.1647 0.2010 0.1663
C7 0.1343 0.0846 0.1349
C8 0.0507 0.0416 0.0169
C9 0.0267 -0.0917 -0.0036
O10 -0.0348 -0.1271 -0.1055
C11 -0.0903 -0.2564 -0.1141
C12 -0.1347 -0.3117 0.0016
C13 -0.1981 -0.4348 -0.0007
C14 -0.2091 -0.5059 -0.1265
C15 -0.1576 -0.4454 -0.2394
C16 -0.0995 -0.3227 -0.2432
H17 0.1002 0.7553 0.0633
H18 0.2095 0.4702 0.2199
H19 0.0480 0.3100 0.0210
H20 0.2268 0.2202 0.2612
H21 0.1793 0.0031 0.1908
H22 0.0143 0.1113 -0.0417
H23 0.0704 -0.1721 0.0627
H24 -0.1333 -0.2629 0.1031
H25 -0.2319 -0.4881 0.0821
H26 -0.2496 -0.6059 -0.1251
H27 -0.1633 -0.4906 -0.3413
H28 -0.0559 -0.2660 -0.3275

Relaxed positions:
O1 0.0253 0.5603 -0.0345
C2 0.0963 0.5658 0.0629
O3 0.1377 0.6832 0.1156
C4 0.1483 0.4512 0.1388
C5 0.1173 0.3259 0.1010
C6 0.1640 0.2080 0.1695
C7 0.1354 0.0809 0.1331
C8 0.0539 0.0400 0.0213
C9 0.0339 -0.0898 -0.0052
O10 -0.0355 -0.1288 -0.1152
C11 -0.0903 -0.2550 -0.1143
C12 -0.1371 -0.3153 0.0018
C13 -0.1940 -0.4421 -0.0062
C14 -0.2047 -0.5073 -0.1283
C15 -0.1585 -0.4448 -0.2439
C16 -0.1012 -0.3186 -0.2374
H17 0.0992 0.7521 0.0600
H18 0.2112 0.4717 0.2242
H19 0.0537 0.3152 0.0140
H20 0.2269 0.2235 0.2563
H21 0.1771 0.0009 0.1933
H22 0.0083 0.1135 -0.0435
H23 0.0757 -0.1695 0.0553
H24 -0.1319 -0.2634 0.0964
H25 -0.2310 -0.4892 0.0838
H26 -0.2492 -0.6055 -0.1338
H27 -0.1668 -0.4945 -0.3394
H28 -0.0644 -0.2684 -0.3257

Forces:
O1 -4513 -358 -6253
C2 5024 1541 7878
O3 387 -2432 87
C4 -1299 -1858 -1536
C5 2081 12 1786
C6 1744 8378 3354
C7 -2046 -7182 -3179
C8 2508 -3813 4451
C9 3529 2456 4880
O10 -3172 -2795 -5482
C11 729 783 -1617
C12 -1112 -417 2507
C13 447 -1349 -3636
C14 372 1150 2321
C15 -344 -1165 -2832
C16 983 3015 2813
H17 -668 1324 -985
H18 586 474 556
H19 -1035 34 -1325
H20 -786 -304 -1577
H21 -177 -88 24
H22 -1806 2937 -2858
H23 -477 996 -576
H24 292 -128 -1444
H25 -480 -256 1484
H26 -108 63 -263
H27 -147 -187 1102
H28 -515 -833 323

Work:
O1 -6.5
C2 50.3
O3 5.3
C4 -0.5
C5 5.3
C6 34.1
C7 15.0
C8 16.9
C9 11.1
O10 30.1
C11 0.7
C12 2.3
C13 15.8
C14 -2.1
C15 6.2
C16 13.5
H17 -0.2
H18 2.0
H19 1.8
H20 3.3
H21 0.3
H22 11.2
H23 2.2
H24 5.1
H25 1.2
H26 1.1
H27 1.7
H28 3.5

Sum of the work: 230.9 kJ/mol. Energy above the relaxed shape: 221.7 kJ/mol

COC[SiH2]Cc1ccc(C#N)cc1:

Positions:
C1 -0.3011 0.1600 0.0743
O2 -0.2530 0.0279 0.0622
C3 -0.1594 -0.0031 0.1644
Si4 -0.1014 -0.1798 0.1369
C5 -0.0425 -0.1970 -0.0409
C6 0.0629 -0.0952 -0.0722
C7 0.1977 -0.1216 -0.0462
C8 0.2953 -0.0261 -0.0708
C9 0.2589 0.0985 -0.1217
C10 0.3431 0.1817 -0.1431
N11 0.4402 0.2781 -0.1671
C12 0.1246 0.1266 -0.1478
C13 0.0279 0.0303 -0.1229
H14 -0.3702 0.1774 -0.0077
H15 -0.3533 0.1740 0.1694
H16 -0.2188 0.2320 0.0687
H17 -0.0742 0.0660 0.1603
H18 -0.2051 0.0083 0.2635
H19 -0.2111 -0.2749 0.1634
H20 0.0107 -0.2069 0.2296
H21 -0.1291 -0.1839 -0.1057
H22 -0.0043 -0.2981 -0.0560
H23 0.2263 -0.2181 -0.0066
H24 0.3992 -0.0476 -0.0508
H25 0.0971 0.2232 -0.1875
H26 -0.0763 0.0523 -0.1418

Relaxed positions:
C1 -0.3011 0.1600 0.0743
O2 -0.2530 0.0279 0.0622
C3 -0.1594 -0.0031 0.1644
Si4 -0.1014 -0.1798 0.1369
C5 -0.0425 -0.1970 -0.0409
C6 0.0629 -0.0952 -0.0722
C7 0.1977 -0.1216 -0.0462
C8 0.2953 -0.0261 -0.0708
C9 0.2589 0.0985 -0.1217
C10 0.3592 0.1978 -0.1471
N11 0.4402 0.2781 -0.1671
C12 0.1246 0.1266 -0.1478
C13 0.0279 0.0303 -0.1229
H14 -0.3702 0.1774 -0.0077
H15 -0.3533 0.1740 0.1694
H16 -0.2188 0.2320 0.0687
H17 -0.0742 0.0660 0.1603
H18 -0.2051 0.0083 0.2635
H19 -0.2111 -0.2749 0.1634
H20 0.0107 -0.2069 0.2296
H21 -0.1291 -0.1839 -0.1057
H22 -0.0043 -0.2981 -0.0560
H23 0.2263 -0.2181 -0.0066
H24 0.3992 -0.0476 -0.0508
H25 0.0971 0.2232 -0.1875
H26 -0.0763 0.0523 -0.1418

Forces:
C1 24 14 10
O2 -7 -9 -9
C3 -13 -21 2
Si4 -4 22 35
C5 80 7 -20
C6 -91 -99 30
C7 233 44 9
C8 -371 -1153 390
C9 -8764 -8640 2213
C10 17796 17630 -4467
N11 -7777 -7721 1925
C12 -1180 -412 11
C13 69 237 -71
H14 -14 -4 -8
H15 -2 0 1
H16 -6 0 -3
H17 16 11 3
H18 2 2 1
H19 -1 -4 -8
H20 -3 -5 -6
H21 -21 14 -15
H22 -8 13 6
H23 -4 8 -6
H24 6 63 -24
H25 61 6 7
H26 -19 -1 -3

Work:
C1 0.0
O2 0.0
C3 0.0
Si4 0.0
C5 0.0
C6 0.0
C7 0.0
C8 0.0
C9 0.0
C10 294.1
N11 0.0
C12 0.0
C13 0.0
H14 0.0
H15 0.0
H16 0.0
H17 0.0
H18 0.0
H19 0.0
H20 0.0
H21 0.0
H22 0.0
H23 0.0
H24 0.0
H25 0.0
H26 0.0

Sum of the work: 294.1 kJ/mol. Energy above the relaxed shape: 305.4 kJ/mol

N#Cc1ccc([C@H]2COC(=O)[C@@H]2O)cc1:

Positions:
N1 -0.4479 0.3398 -0.0959
C2 -0.3565 0.2724 -0.0696
C3 -0.2456 0.1842 -0.0332
C4 -0.1205 0.2114 -0.0939
C5 -0.0106 0.1297 -0.0612
C6 -0.0240 0.0227 0.0270
C7 0.0924 -0.0640 0.0616
C8 0.0563 -0.2116 0.0782
O9 0.1827 -0.2836 0.0610
C10 0.2682 -0.2082 -0.0063
O11 0.3783 -0.2341 -0.0306
C12 0.2015 -0.0740 -0.0430
O13 0.2872 0.0281 -0.0480
C14 -0.1533 0.0020 0.0849
C15 -0.2591 0.0785 0.0493
H16 -0.1063 0.2949 -0.1609
H17 0.0875 0.1515 -0.1084
H18 0.1364 -0.0289 0.1512
H19 0.0197 -0.2382 0.1783
H20 -0.0149 -0.2418 0.0047
H21 0.1539 -0.0893 -0.1438
H22 0.3763 -0.0069 -0.0662
H23 -0.1623 -0.0826 0.1551
H24 -0.3560 0.0583 0.0973

Relaxed positions:
N1 -0.4458 0.3361 -0.0965
C2 -0.3553 0.2691 -0.0694
C3 -0.2433 0.1859 -0.0362
C4 -0.1186 0.2105 -0.0937
C5 -0.0106 0.1294 -0.0618
C6 -0.0256 0.0228 0.0270
C7 0.0917 -0.0648 0.0617
C8 0.0574 -0.2131 0.0795
O9 0.1817 -0.2840 0.0614
C10 0.2683 -0.2057 -0.0055
O11 0.3821 -0.2347 -0.0284
C12 0.2005 -0.0755 -0.0437
O13 0.2907 0.0313 -0.0456
C14 -0.1506 -0.0001 0.0847
C15 -0.2592 0.0804 0.0537
H16 -0.1068 0.2928 -0.1626
H17 0.0861 0.1496 -0.1055
H18 0.1392 -0.0284 0.1533
H19 0.0202 -0.2386 0.1782
H20 -0.0136 -0.2469 0.0038
H21 0.1542 -0.0902 -0.1423
H22 0.3776 -0.0061 -0.0649
H23 -0.1642 -0.0816 0.1547
H24 -0.3559 0.0618 0.0982

Forces:
N1 697 -406 132
C2 -245 -329 304
C3 592 2523 -2510
C4 136 -674 821
C5 288 567 -762
C6 -1387 430 223
C7 -484 -482 -760
C8 813 -19 1025
O9 -1112 -511 360
C10 -3149 2191 292
O11 3682 -1123 -739
C12 -1677 -2104 -790
O13 2085 1645 43
C14 2619 -1566 53
C15 -2192 -819 1889
H16 -175 -20 11
H17 -758 -198 431
H18 590 389 1057
H19 139 116 -402
H20 -344 -396 -592
H21 81 -85 597
H22 -396 139 79
H23 -258 591 -369
H24 457 143 -394

Work:
N1 1.4
C2 0.4
C3 6.6
C4 0.5
C5 0.1
C6 1.1
C7 0.3
C8 1.1
O9 0.7
C10 2.7
O11 6.5
C12 2.7
O13 6.3
C14 5.2
C15 3.5
H16 0.1
H17 1.3
H18 2.0
H19 0.0
H20 1.1
H21 0.5
H22 -0.2
H23 0.6
H24 0.1

Sum of the work: 44.9 kJ/mol. Energy above the relaxed shape: 44.2 kJ/mol